# Computed bond lengths and angles (gas phase, atoms numbered as in the SMILES, hydrogens last)

## COC(=O)CO/C=C/c1ccco1

| bond | length (Å) |
| --- | --- |
| C1-O2 | 1.434 |
| O2-C3 | 1.330 |
| C3=O4 | 1.205 |
| C3-C5 | 1.519 |
| C5-O6 | 1.406 |
| O6-C7 | 1.356 |
| C7=C8 | 1.341 |
| C8-C9 | 1.445 |
| C9:C10 | 1.362 |
| C10:C11 | 1.431 |
| C11:C12 | 1.354 |
| C12:O13 | 1.363 |
| O13:C9 | 1.363 |

| angle | value (degrees) |
| --- | --- |
| C1-O2-C3 | 114.4 |
| O2-C3-O4 | 124.8 |
| O2-C3-C5 | 112.3 |
| O4-C3-C5 | 122.8 |
| C3-C5-O6 | 114.4 |
| C5-O6-C7 | 115.9 |
| O6-C7-C8 | 127.1 |
| C7-C8-C9 | 122.4 |
| C8-C9-C10 | 131.7 |
| C8-C9-O13 | 118.4 |
| C10-C9-O13 | 109.9 |
| C9-C10-C11 | 106.4 |
| C10-C11-C12 | 106.0 |
| C11-C12-O13 | 110.6 |

## CO/C=C\CC(C)=O

| bond | length (Å) |
| --- | --- |
| C1-O2 | 1.418 |
| O2-C3 | 1.360 |
| C3=C4 | 1.333 |
| C4-C5 | 1.501 |
| C5-C6 | 1.520 |
| C6-C7 | 1.506 |
| C6=O8 | 1.211 |

| angle | value (degrees) |
| --- | --- |
| C1-O2-C3 | 113.8 |
| O2-C3-C4 | 122.0 |
| C3-C4-C5 | 124.1 |
| C4-C5-C6 | 109.3 |
| C5-C6-C7 | 116.1 |
| C5-C6-O8 | 121.4 |
| C7-C6-O8 | 122.4 |

## CO/C=C/Cl

| bond | length (Å) |
| --- | --- |
| C1-O2 | 1.416 |
| O2-C3 | 1.349 |
| C3=C4 | 1.335 |
| C4-Cl5 | 1.728 |

| angle | value (degrees) |
| --- | --- |
| C1-O2-C3 | 115.7 |
| O2-C3-C4 | 126.6 |
| C3-C4-Cl5 | 119.9 |

## CO/C=C\Cl

| bond | length (Å) |
| --- | --- |
| C1-O2 | 1.419 |
| O2-C3 | 1.348 |
| C3=C4 | 1.332 |
| C4-Cl5 | 1.718 |

| angle | value (degrees) |
| --- | --- |
| C1-O2-C3 | 114.0 |
| O2-C3-C4 | 123.1 |
| C3-C4-Cl5 | 122.7 |

## CO/C=C\OCBr

| bond | length (Å) |
| --- | --- |
| C1-O2 | 1.421 |
| O2-C3 | 1.361 |
| C3=C4 | 1.334 |
| C4-O5 | 1.368 |
| O5-C6 | 1.382 |
| C6-Br7 | 1.967 |

| angle | value (degrees) |
| --- | --- |
| C1-O2-C3 | 112.7 |
| O2-C3-C4 | 125.3 |
| C3-C4-O5 | 129.9 |
| C4-O5-C6 | 119.1 |
| O5-C6-Br7 | 112.3 |

## CO/C=C/OCC(C)(C)C

| bond | length (Å) |
| --- | --- |
| C1-O2 | 1.410 |
| O2-C3 | 1.365 |
| C3=C4 | 1.339 |
| C4-O5 | 1.364 |
| O5-C6 | 1.414 |
| C6-C7 | 1.522 |
| C7-C8 | 1.526 |
| C7-C9 | 1.526 |
| C7-C10 | 1.526 |

| angle | value (degrees) |
| --- | --- |
| C1-O2-C3 | 115.7 |
| O2-C3-C4 | 125.7 |
| C3-C4-O5 | 126.0 |
| C4-O5-C6 | 116.1 |
| O5-C6-C7 | 109.4 |
| C6-C7-C8 | 107.3 |
| C6-C7-C9 | 109.9 |
| C6-C7-C10 | 109.9 |
| C8-C7-C9 | 109.8 |
| C8-C7-C10 | 109.8 |
| C9-C7-C10 | 110.0 |